# Bond strengths, calculated (isolated molecules, 298.15 K, some bonds left out, ±2 kJ/mol)

## CC(C)C1(C)OCCO1

| bond | radicals formed | bond dissociation enthalpy (kJ/mol) |
| --- | --- | --- |
| C-C | isopropyl radical (C[CH]C) + C[C]1OCCO1 | 351.8 |
| C-C | CC(C)[C]1OCCO1 + methyl radical ([CH3]) | 361.2 |
| C-C | methyl radical ([CH3]) + C[CH]C1(C)OCCO1 | 373.1 |
| C-H | CC(C)C1(C)O[CH]CO1 + hydrogen atom ([H]) | 397.7 |
| C-H | C[C](C)C1(C)OCCO1 + hydrogen atom ([H]) | 406.2 |
| C-H | [CH2]C(C)C1(C)OCCO1 + hydrogen atom ([H]) | 424.2 |
| C-H | [CH2]C1(C(C)C)OCCO1 + hydrogen atom ([H]) | 432.5 |

## CC1(B(O)O)OCCO1

| bond | radicals formed | bond dissociation enthalpy (kJ/mol) |
| --- | --- | --- |
| C-C | methyl radical ([CH3]) + OB(O)[C]1OCCO1 | 312.2 |
| C-B | C[C]1OCCO1 + O[B]O | 390.9 |
| C-H | CC1(B(O)O)O[CH]CO1 + hydrogen atom ([H]) | 394.2 |
| C-H | [CH2]C1(B(O)O)OCCO1 + hydrogen atom ([H]) | 427.5 |
| O-H | CC1(B([O])O)OCCO1 + hydrogen atom ([H]) | 444.6 |
| B-O | CC1([B]O)OCCO1 + hydroxyl radical ([OH]) | 631.6 |

## CC1(Br)OCCO1

| bond | radicals formed | bond dissociation enthalpy (kJ/mol) |
| --- | --- | --- |
| C-Br | C[C]1OCCO1 + bromine atom ([Br]) | 296.7 |
| C-C | methyl radical ([CH3]) + Br[C]1OCCO1 | 387.3 |
| C-H | CC1(Br)O[CH]CO1 + hydrogen atom ([H]) | 406.1 |

## CC1(C#N)OCCO1

| bond | radicals formed | bond dissociation enthalpy (kJ/mol) |
| --- | --- | --- |
| C-C | methyl radical ([CH3]) + N#C[C]1OCCO1 | 350.9 |
| C-H | CC1(C#N)O[CH]CO1 + hydrogen atom ([H]) | 404.4 |
| C-H | [CH2]C1(C#N)OCCO1 + hydrogen atom ([H]) | 441.6 |
| C-C | C[C]1OCCO1 + [C]#N | 464.5 |

## CC1(C(=O)O)OCCO1

| bond | radicals formed | bond dissociation enthalpy (kJ/mol) |
| --- | --- | --- |
| C-C | methyl radical ([CH3]) + O=C(O)[C]1OCCO1 | 337.1 |
| C-C | C[C]1OCCO1 + O=[C]O | 350.4 |
| C-H | CC1(C(=O)O)O[CH]CO1 + hydrogen atom ([H]) | 402.3 |
| C-H | [CH2]C1(C(=O)O)OCCO1 + hydrogen atom ([H]) | 438.3 |
| C-O | CC1([C]=O)OCCO1 + hydroxyl radical ([OH]) | 446.9 |

## CC1(C(F)F)OCCO1

| bond | radicals formed | bond dissociation enthalpy (kJ/mol) |
| --- | --- | --- |
| C-C | C[C]1OCCO1 + F[CH]F | 371.1 |
| C-C | methyl radical ([CH3]) + FC(F)[C]1OCCO1 | 373.5 |
| C-H | CC1(C(F)F)O[CH]CO1 + hydrogen atom ([H]) | 402.0 |
| C-H | CC1([C](F)F)OCCO1 + hydrogen atom ([H]) | 427.1 |
| C-H | [CH2]C1(C(F)F)OCCO1 + hydrogen atom ([H]) | 437.8 |
| C-F | CC1([CH]F)OCCO1 + fluorine atom ([F]) | 505.6 |

## CC1(C2CO2)OCCO1

| bond | radicals formed | bond dissociation enthalpy (kJ/mol) |
| --- | --- | --- |
| C-C | methyl radical ([CH3]) + C1CO[C](C2CO2)O1 | 364.0 |
| C-C | C[C]1OCCO1 + [CH]1CO1 | 385.0 |
| C-H | CC1(C2CO2)O[CH]CO1 + hydrogen atom ([H]) | 403.8 |
| C-H | CC1([C]2CO2)OCCO1 + hydrogen atom ([H]) | 433.8 |
| C-H | [CH2]C1(C2CO2)OCCO1 + hydrogen atom ([H]) | 435.5 |
| C-H | CC1(C2[CH]O2)OCCO1 + hydrogen atom ([H]) | 436.9 |

## CC1(CF)OCCO1

| bond | radicals formed | bond dissociation enthalpy (kJ/mol) |
| --- | --- | --- |
| C-C | methyl radical ([CH3]) + FC[C]1OCCO1 | 362.8 |
| C-C | C[C]1OCCO1 + [CH2]F | 363.9 |
| C-H | CC1(CF)O[CH]CO1 + hydrogen atom ([H]) | 400.8 |
| C-H | CC1([CH]F)OCCO1 + hydrogen atom ([H]) | 422.9 |
| C-H | [CH2]C1(CF)OCCO1 + hydrogen atom ([H]) | 435.3 |
| C-F | [CH2]C1(C)OCCO1 + fluorine atom ([F]) | 475.3 |